**Computed geometry (gas phase, Å, at the energy minimum)**

42
C14H23N3O2
C 2.6669 0.1311 2.4898
H -2.7644 -1.8623 -2.6702
H 1.7709 0.9767 4.2575
H -2.7092 -1.2521 -0.1124
C -1.0096 -0.2748 -5.2954
H 1.5642 -1.1100 1.1188
C -1.6964 1.4221 0.5094
C 1.3649 -0.3295 1.8457
H -0.6715 -3.3395 -1.0074
H -2.6025 0.9390 0.1538
N 0.4533 1.9081 2.0819
H -1.1276 0.1065 -6.2788
H -1.4233 2.2046 -0.2076
H 0.6924 -0.7321 2.6043
H -1.8091 0.3823 -1.9084
H 0.3135 -1.1167 -0.3372
C 0.5849 0.8088 1.2024
H -1.6763 -3.1100 -3.2561
C 2.4048 1.2984 3.4287
H 1.4428 3.2291 3.3222
C -1.7121 -1.7018 -0.0844
H 3.3368 1.6783 3.8471
C -0.8285 -0.0853 -1.7943
H 3.3733 0.4329 1.7139
C -0.7228 -1.2233 -2.8181
H 0.2710 -1.6740 -2.7254
O 1.2293 2.4581 -0.4748
H 3.1173 -0.7061 3.0225
H -1.9278 1.8724 1.4709
N -0.6738 0.3993 0.6764
H -0.0781 0.6738 -2.0140
C -0.6624 -0.6331 -0.3729
C 1.7044 2.4026 2.6639
H 2.3761 2.7955 1.8902
N 1.4663 1.3218 -0.0858
H -1.5598 -2.0822 0.9261
H -0.0107 2.6680 1.6039
O 2.2071 0.5355 -0.6576
H -2.4063 -3.5728 -0.9085
C -1.7730 -2.3020 -2.5310
C -0.8607 -0.7079 -4.1799
C -1.6342 -2.8294 -1.1089

Structure: C#C[C@@H]1CCC[C@H](N(C)[C@]2([N+](=O)[O-])CCCCN2)C1

30
C10H17NO2
C 0.3955 -1.3076 -2.0436
H -2.6897 1.6166 -0.5209
C 0.3956 2.1103 0.5650
O -1.5652 1.2007 1.6449
H -1.5473 -1.9729 1.4039
C -0.5142 -2.0782 1.0553
C 0.6057 -2.4000 -2.5098
H -1.0276 0.5769 2.1453
H -1.9211 3.0036 -0.1637
C -0.9144 1.3513 0.3850
H 2.1609 2.6823 -0.5251
C -0.6548 -0.0477 -0.1900
C 0.3415 -2.7478 2.1007
C 1.4864 0.7670 -1.2477
H -0.5218 -2.6552 0.1291
C 0.1664 0.0244 -1.4844
H -0.4293 0.5992 -2.1974
O 0.0309 -0.7855 0.8097
H -0.0581 -3.7329 2.3369
H 0.1605 3.1086 0.9392
H 0.3636 -2.1562 3.0145
H 2.0457 0.8042 -2.1821
H 0.9679 1.5993 1.3415
H 1.3613 -2.8629 1.7390
H -1.6245 -0.5151 -0.3919
H 0.7881 -3.3604 -2.9237
H 2.0812 0.1980 -0.5309
H 0.6796 2.7471 -1.4702
C 1.2179 2.1694 -0.7170
N -1.7807 2.0634 -0.5117

Structure: C#C[C@@H]1CCC[C@](N)(O)[C@@H]1OCC